## Calculated electron affinities of radicals (gas phase, 298.15 K, ±0.02 eV)

radical	anion	electron affinity (eV)
[NH]C(CF)CC1CC1	[NH-]C(CF)CC1CC1	1.275